Reaction enthalpies from bond strengths, calculated (gas phase, 298.15 K, bond dissociation enthalpies in kcal/mol, ±0.5 kcal/mol)

CCC(CC=O)C(F)(F)F + bromine (BrBr) -> O=CCC(Br)C(F)(F)F + bromoethane (CCBr); broken C-C in CCC(CC=O)C(F)(F)F 89.6, Br-Br in bromine (BrBr) 46.0; formed C-Br in O=CCC(Br)C(F)(F)F 67.2, C-Br in bromoethane (CCBr) 70.9; ΔH 135.6 - 138.1 = -2.5 kcal/mol